Computed conformers of C(=C\c1ccccn1)/c1cccnc1 (isolated molecules, atoms numbered as in the SMILES, hydrogens last, ±0.4 kJ/mol):

conformer,shape,relative energy (kJ/mol)
1,C1-C2-C3-C4 180°; C2-C1-C9-C10 168°,0.0
2,C1-C2-C3-C4 0°; C2-C1-C9-C10 0°,2.5
3,C1-C2-C3-C4 0°; C2-C1-C9-C10 -180°,5.3